Calculated conformers of OCC[C@H]1[C@H]2C=CC=C[C@H]21 (gas phase, atoms numbered as in the SMILES, hydrogens last, ±0.1 kcal/mol)

{"conformer": "1", "shape": "H11-O1-C2-C3 -178°; O1-C2-C3-C4 64°; C2-C3-C4-C5 82°", "energy_above_the_lowest_kcal_per_mol": 0.00}
{"conformer": "2", "shape": "H11-O1-C2-C3 -64°; O1-C2-C3-C4 -62°; C2-C3-C4-C5 -160°", "energy_above_the_lowest_kcal_per_mol": 0.26}
{"conformer": "3", "shape": "H11-O1-C2-C3 -72°; O1-C2-C3-C4 61°; C2-C3-C4-C5 73°", "energy_above_the_lowest_kcal_per_mol": 0.31}
{"conformer": "4", "shape": "H11-O1-C2-C3 -61°; O1-C2-C3-C4 -179°; C2-C3-C4-C5 -153°", "energy_above_the_lowest_kcal_per_mol": 0.33}
{"conformer": "5", "shape": "H11-O1-C2-C3 -49°; O1-C2-C3-C4 65°; C2-C3-C4-C5 -168°", "energy_above_the_lowest_kcal_per_mol": 0.61}